Computed bond lengths and angles (gas phase, atoms numbered as in the SMILES, hydrogens last)

COC(=O)N(CC1CCCCC1)c1cc(N)c2c(C)nncc2c1:

bond	length (Å)
C1-O2	1.430
O2-C3	1.350
C3=O4	1.210
C3-N5	1.370
N5-C6	1.467
C6-C7	1.524
C7-C8	1.527
C8-C9	1.525
C9-C10	1.525
C10-C11	1.524
C11-C12	1.525
N5-C13	1.419
C13:C14	1.403
C14:C15	1.383
C15-N16	1.392
C15:C17	1.428
C17:C18	1.436
C18-C19	1.504
C18:N20	1.316
N20:N21	1.362
N21:C22	1.302
C22:C23	1.420
C23:C24	1.403
C12-C7	1.527
C24:C13	1.377
C23:C17	1.410
C1-H25	1.086
C1-H26	1.087
C1-H27	1.084
C6-H28	1.088
C6-H29	1.087
C7-H30	1.095
C8-H31	1.096
C8-H32	1.093
C9-H33	1.094
C9-H34	1.091
C10-H35	1.094
C10-H36	1.091
C11-H37	1.091
C11-H38	1.094
C12-H39	1.096
C12-H40	1.091
C14-H41	1.080
N16-H42	1.007
N16-H43	1.003
C19-H44	1.088
C19-H45	1.092
C19-H46	1.085
C22-H47	1.084
C24-H48	1.080

angle	value (degrees)
C1-O2-C3	113.5
O2-C3-O4	123.3
O2-C3-N5	110.9
O4-C3-N5	125.8
C3-N5-C6	120.7
C3-N5-C13	119.4
C6-N5-C13	119.8
N5-C6-C7	113.5
C6-C7-C8	109.5
C6-C7-C12	112.0
C8-C7-C12	110.4
C7-C8-C9	111.6
C8-C9-C10	111.1
C9-C10-C11	110.9

O=C(Cc1ccccc1)OC(=O)C[N+](=O)[O-]:

bond	length (Å)
O1=C2	1.186
C2-C3	1.511
C3-C4	1.509
C4:C5	1.393
C5:C6	1.393
C6:C7	1.389
C7:C8	1.393
C8:C9	1.388
C2-O10	1.414
O10-C11	1.351
C11=O12	1.194
C11-C13	1.510
C13-N14	1.485
N14=O15	1.220
N14-O16	1.219
C9:C4	1.396
C3-H17	1.088
C3-H18	1.088
C5-H19	1.082
C6-H20	1.081
C7-H21	1.081
C8-H22	1.081
C9-H23	1.083
C13-H24	1.087
C13-H25	1.085

angle	value (degrees)
O1-C2-C3	126.7
O1-C2-O10	117.8
C3-C2-O10	115.2
C2-C3-C4	112.0
C3-C4-C5	121.2
C3-C4-C9	119.6
C5-C4-C9	119.2
C4-C5-C6	120.4
C5-C6-C7	120.1
C6-C7-C8	119.8
C7-C8-C9	120.0
C8-C9-C4	120.5
C2-O10-C11	119.3
O10-C11-O12	125.4

C[Si](C)(C)[C@@H](CO)CF:

bond	length (Å)
C1-Si2	1.869
Si2-C3	1.869
Si2-C4	1.866
Si2-C5	1.897
C5-C6	1.528
C6-O7	1.416
C5-C8	1.507
C8-F9	1.408
C1-H10	1.091
C1-H11	1.091
C1-H12	1.091
C3-H13	1.091
C3-H14	1.091
C3-H15	1.091
C4-H16	1.090
C4-H17	1.091
C4-H18	1.091
C5-H19	1.096
C6-H20	1.090
C6-H21	1.097
O7-H22	0.960
C8-H23	1.091
C8-H24	1.089

angle	value (degrees)
C1-Si2-C3	109.8
C1-Si2-C4	110.1
C1-Si2-C5	110.0
C3-Si2-C4	109.7
C3-Si2-C5	109.1
C4-Si2-C5	108.1
Si2-C5-C6	111.6
Si2-C5-C8	111.4
C6-C5-C8	111.5
C5-C6-O7	113.6
C5-C8-F9	111.0